Conformers (calculated, gas phase, atoms numbered as in the SMILES, hydrogens last, from a machine-learned potential, ±0.1 kcal/mol)

**NC[C@@H]1NC[C@@H]2CCC[C@@H]2N1C(=O)N[C@H]1CC[C@H](F)C1**

| conformer | shape | relative energy (kcal/mol) |
| --- | --- | --- |
| 1 | H21-N1-C2-C3 168°; N1-C2-C3-N4 178°; C10-N11-C12-O13 8°; N11-C12-N14-C15 174°; C12-N14-C15-C16 177°; hydrogen bond N14-H···N1 2.17 Å | 0.00 |
| 2 | H21-N1-C2-C3 54°; N1-C2-C3-N4 168°; C10-N11-C12-O13 -179°; N11-C12-N14-C15 -169°; C12-N14-C15-C16 69° | 2.56 |
| 3 | H21-N1-C2-C3 -66°; N1-C2-C3-N4 170°; C10-N11-C12-O13 -4°; N11-C12-N14-C15 -170°; C12-N14-C15-C16 173° | 3.97 |
| 4 | H21-N1-C2-C3 -64°; N1-C2-C3-N4 58°; C10-N11-C12-O13 169°; N11-C12-N14-C15 -172°; C12-N14-C15-C16 168° | 4.34 |
| 5 | H21-N1-C2-C3 -82°; N1-C2-C3-N4 -66°; C10-N11-C12-O13 162°; N11-C12-N14-C15 -174°; C12-N14-C15-C16 -70° | 4.87 |

**NC[C@@H]1NC[C@@H]2CCC[C@H]2N1C(=O)N[C@@H]1CC[C@@H](F)C1**

| conformer | shape | relative energy (kcal/mol) |
| --- | --- | --- |
| 1 | H21-N1-C2-C3 58°; N1-C2-C3-N4 -63°; C10-N11-C12-O13 -2°; N11-C12-N14-C15 -175°; C12-N14-C15-C16 55° | 0.00 |
| 2 | H21-N1-C2-C3 47°; N1-C2-C3-N4 -60°; C10-N11-C12-O13 -1°; N11-C12-N14-C15 -173°; C12-N14-C15-C16 -77° | 0.83 |
| 3 | H21-N1-C2-C3 58°; N1-C2-C3-N4 -68°; C10-N11-C12-O13 11°; N11-C12-N14-C15 173°; C12-N14-C15-C16 -171° | 1.14 |
| 4 | H21-N1-C2-C3 66°; N1-C2-C3-N4 -111°; C10-N11-C12-O13 30°; N11-C12-N14-C15 180°; C12-N14-C15-C16 -75°; hydrogen bond N14-H···N1 2.15 Å | 1.83 |
| 5 | H21-N1-C2-C3 178°; N1-C2-C3-N4 170°; C10-N11-C12-O13 -177°; N11-C12-N14-C15 -173°; C12-N14-C15-C16 -74° | 1.95 |